**Vibrations (computed, gas phase, harmonic)**

C/C(O)=C/c1ccco1, C7H8O2:

Frequencies (harmonic, cm-1): 72, 112, 169, 180, 328, 341, 366, 530, 553, 600, 605, 690, 728, 779, 788, 816, 876, 895, 913, 949, 1031, 1034, 1066, 1098, 1174, 1180, 1244, 1284, 1361, 1397, 1415, 1450, 1480, 1496, 1547, 1619, 1729, 3047, 3112, 3153, 3216, 3260, 3271, 3297, 3748
Zero-point energy: 359 kJ/mol
Entropy at 298.15 K (vibrations below 60 cm^-1 counted as 60): 373.1 J/(mol K)
Rotational constants (GHz): 4.890, 0.996, 0.831

C/C(O)=C\c1ccco1, C7H8O2:

Frequencies (harmonic, cm-1): 48, 119, 122, 214, 303, 370, 393, 439, 490, 506, 607, 675, 740, 788, 805, 826, 874, 878, 902, 973, 1030, 1036, 1064, 1110, 1160, 1205, 1224, 1268, 1295, 1396, 1415, 1464, 1492, 1494, 1546, 1624, 1726, 3047, 3117, 3155, 3156, 3260, 3273, 3293, 3821
Zero-point energy: 357 kJ/mol
Entropy at 298.15 K (vibrations below 60 cm^-1 counted as 60): 378.1 J/(mol K)
Rotational constants (GHz): 4.579, 0.938, 0.799